Vibrations (computed, gas phase, harmonic)

**CC(=O)N[C@H]1CCO[C@@H]1N, C6H12N2O2**

Frequencies (harmonic, cm-1): 47, 58, 76, 91, 128, 182, 244, 325, 343, 412, 444, 492, 550, 552, 632, 668, 701, 840, 857, 908, 944, 964, 1011, 1024, 1053, 1060, 1079, 1116, 1185, 1197, 1208, 1232, 1268, 1289, 1306, 1330, 1360, 1385, 1404, 1407, 1469, 1480, 1495, 1510, 1540, 1543, 1670, 1750, 2997, 3015, 3052, 3057, 3065, 3096, 3137, 3155, 3157, 3511, 3601, 3613
Zero-point energy: 498.2 kJ/mol
Entropy at 298.15 K (vibrations below 60 cm^-1 counted as 60): 430.4 J/(mol K)
Rotational constants (GHz): 2.501, 0.835, 0.667

**CC(=O)N[C@H]1CCSC1, C6H11NOS**

Frequencies (harmonic, cm-1): 42, 55, 87, 101, 166, 222, 324, 386, 450, 457, 516, 619, 631, 664, 704, 745, 852, 896, 910, 948, 989, 1010, 1022, 1060, 1062, 1087, 1127, 1178, 1235, 1246, 1280, 1301, 1320, 1342, 1384, 1409, 1480, 1483, 1494, 1495, 1507, 1542, 1743, 3058, 3060, 3074, 3076, 3100, 3121, 3133, 3137, 3143, 3150, 3624
Zero-point energy: 444.1 kJ/mol
Entropy at 298.15 K (vibrations below 60 cm^-1 counted as 60): 412.5 J/(mol K)
Rotational constants (GHz): 2.795, 0.821, 0.783

**CC(=O)N[C@H]1CCSC[C@@H]2CCC[C@H]21, C11H19NOS**

Frequencies (harmonic, cm-1): 22, 56, 67, 79, 88, 117, 130, 196, 204, 238, 258, 307, 319, 359, 388, 438, 528, 549, 584, 614, 630, 648, 669, 684, 754, 773, 794, 842, 866, 902, 926, 956, 970, 979, 992, 1015, 1027, 1050, 1059, 1083, 1093, 1127, 1141, 1147, 1160, 1204, 1223, 1237, 1244, 1258, 1277, 1279, 1290, 1319, 1327, 1329, 1337, 1345, 1359, 1379, 1383, 1399, 1407, 1421, 1463, 1481, 1487, 1493, 1496, 1498, 1499, 1521, 1552, 1742, 2989, 3011, 3035, 3037, 3042, 3049, 3055, 3056, 3066, 3078, 3083, 3089, 3094, 3101, 3105, 3117, 3139, 3146, 3593
Zero-point energy: 765.4 kJ/mol
Entropy at 298.15 K (vibrations below 60 cm^-1 counted as 60): 505.4 J/(mol K)
Rotational constants (GHz): 0.693, 0.555, 0.383

**CC(=O)N[C@H]1CCSC[C@@H]2CCC[C@@H]21, C11H19NOS**

Frequencies (harmonic, cm-1): 24, 54, 55, 67, 82, 141, 196, 206, 245, 272, 280, 315, 335, 366, 387, 404, 449, 498, 520, 558, 605, 636, 652, 701, 766, 789, 825, 865, 883, 916, 931, 951, 960, 973, 1004, 1021, 1039, 1056, 1059, 1066, 1079, 1116, 1136, 1149, 1172, 1191, 1210, 1227, 1256, 1258, 1264, 1281, 1308, 1322, 1335, 1341, 1350, 1352, 1356, 1360, 1386, 1396, 1401, 1412, 1462, 1470, 1475, 1478, 1488, 1495, 1496, 1512, 1543, 1737, 3005, 3021, 3029, 3031, 3034, 3039, 3043, 3050, 3054, 3055, 3088, 3088, 3093, 3098, 3102, 3105, 3133, 3152, 3655
Zero-point energy: 764.7 kJ/mol
Entropy at 298.15 K (vibrations below 60 cm^-1 counted as 60): 503.5 J/(mol K)
Rotational constants (GHz): 0.775, 0.470, 0.318

**CC(=O)N[C@H]1CCSCNC1, C7H14N2OS**

Frequencies (harmonic, cm-1): 50, 61, 74, 86, 168, 194, 244, 252, 304, 354, 360, 383, 394, 446, 505, 540, 631, 664, 667, 708, 747, 790, 871, 905, 953, 966, 1008, 1029, 1049, 1060, 1075, 1132, 1154, 1182, 1201, 1240, 1248, 1277, 1309, 1325, 1343, 1348, 1366, 1398, 1406, 1422, 1461, 1468, 1479, 1486, 1492, 1495, 1514, 1541, 1736, 3003, 3032, 3046, 3051, 3057, 3069, 3082, 3109, 3112, 3124, 3139, 3151, 3534, 3655
Zero-point energy: 566.6 kJ/mol
Entropy at 298.15 K (vibrations below 60 cm^-1 counted as 60): 452.3 J/(mol K)
Rotational constants (GHz): 1.971, 0.533, 0.469

**CC(=O)N[C@H]1CCc2ccnc(O[C@@H]3CCCSC3)c2C1, C16H22N2O2S**

Frequencies (harmonic, cm-1): 24, 36, 40, 51, 53, 64, 82, 117, 133, 139, 182, 208, 223, 252, 262, 286, 308, 326, 338, 356, 375, 397, 433, 443, 459, 476, 502, 514, 558, 591, 613, 629, 638, 688, 692, 742, 770, 790, 818, 820, 846, 850, 858, 883, 904, 918, 946, 961, 967, 980, 1003, 1008, 1032, 1060, 1068, 1084, 1092, 1099, 1103, 1110, 1137, 1149, 1162, 1176, 1205, 1221, 1228, 1243, 1250, 1268, 1271, 1291, 1294, 1297, 1318, 1324, 1337, 1349, 1358, 1378, 1385, 1386, 1393, 1401, 1405, 1421, 1457, 1466, 1471, 1479, 1480, 1484, 1487, 1494, 1500, 1502, 1509, 1545, 1625, 1647, 1742, 2998, 3024, 3027, 3031, 3034, 3036, 3042, 3054, 3057, 3080, 3083, 3084, 3085, 3097, 3108, 3110, 3129, 3143, 3146, 3178, 3198, 3650
Zero-point energy: 957.8 kJ/mol
Entropy at 298.15 K (vibrations below 60 cm^-1 counted as 60): 615.7 J/(mol K)
Rotational constants (GHz): 0.494, 0.127, 0.106